Computed tautomers (isolated molecules, 298.15 K, ±1.5 kJ/mol)

tautomer A	tautomer B	ΔH (A to B) (kJ/mol)	ΔG (A to B) (kJ/mol)
CC(=O)CCC(=N)O	CC(O)=CCC(=N)O	39.0	42.5
CC(=O)CCC(=N)O	CC(O)=CCC(N)=O	-21.2	-18.5
CC(=O)CCC(=N)O	CC(O)=CC=C(N)O	66.0	68.3
CC(=O)CCC(=N)O	C=C(O)CC=C(N)O	94.5	97.3
O=C(F)CCl	OC(F)=CCl	80.4	82.8